Conformers (computed, isolated molecules, atoms numbered as in the SMILES, hydrogens last, from a machine-learned potential, ±0.1 kcal/mol)

CC(=O)C[C@@H]1CC[C@H](OC(F)(F)F)CC1

conformer	shape	ΔE (kcal/mol)
1	C1-C2-C4-C5 169°; C2-C4-C5-C6 -69°; C7-C8-O9-C10 131°; C8-O9-C10-F11 58°; C4 on C5 equatorial; O9 on C8 axial	0.00
2	C1-C2-C4-C5 167°; C2-C4-C5-C6 -70°; C7-C8-O9-C10 106°; C8-O9-C10-F11 -177°; C4 on C5 equatorial; O9 on C8 axial	0.01
3	C1-C2-C4-C5 -103°; C2-C4-C5-C6 60°; C7-C8-O9-C10 106°; C8-O9-C10-F11 62°; C4 on C5 equatorial; O9 on C8 axial	2.45
4	C1-C2-C4-C5 -179°; C2-C4-C5-C6 63°; C7-C8-O9-C10 173°; C8-O9-C10-F11 -41°; C4 on C5 equatorial; O9 on C8 axial	2.95
5	C1-C2-C4-C5 175°; C2-C4-C5-C6 -71°; C7-C8-O9-C10 138°; C8-O9-C10-F11 -64°	5.92

CC(=O)C[C@@H]1CC[C@@H](OC(F)(F)F)CC1

conformer	shape	ΔE (kcal/mol)
1	C1-C2-C4-C5 169°; C2-C4-C5-C6 -69°; C7-C8-O9-C10 -131°; C8-O9-C10-F11 -177°; C4 on C5 equatorial; O9 on C8 equatorial	0.00
2	C1-C2-C4-C5 169°; C2-C4-C5-C6 -70°; C7-C8-O9-C10 -107°; C8-O9-C10-F11 177°; C4 on C5 equatorial; O9 on C8 equatorial	0.01
3	C1-C2-C4-C5 -70°; C2-C4-C5-C6 -58°; C7-C8-O9-C10 -107°; C8-O9-C10-F11 57°; C4 on C5 equatorial; O9 on C8 equatorial	1.12
4	C1-C2-C4-C5 180°; C2-C4-C5-C6 63°; C7-C8-O9-C10 -137°; C8-O9-C10-F11 61°; C4 on C5 equatorial; O9 on C8 equatorial	1.35
5	C1-C2-C4-C5 -107°; C2-C4-C5-C6 56°; C7-C8-O9-C10 -105°; C8-O9-C10-F11 58°; C4 on C5 equatorial; O9 on C8 equatorial	1.92

COOCc1ccncc1

conformer	shape	ΔE (kcal/mol)
1	C1-O2-O3-C4 -123°; O2-O3-C4-C5 69°; O3-C4-C5-C6 -107°	0.00
2	C1-O2-O3-C4 -131°; O2-O3-C4-C5 68°; O3-C4-C5-C6 57°	0.05
3	C1-O2-O3-C4 -127°; O2-O3-C4-C5 -68°; O3-C4-C5-C6 -17°	0.45
4	C1-O2-O3-C4 126°; O2-O3-C4-C5 175°; O3-C4-C5-C6 -50°	1.21
5	C1-O2-O3-C4 124°; O2-O3-C4-C5 -177°; O3-C4-C5-C6 -131°	1.38

CS[C@H]1CCC[C@H](C#N)N1

conformer	shape	ΔE (kcal/mol)
1	C1-S2-C3-C4 176°; S2 on C3 axial; C8 on C7 equatorial	0.00
2	C1-S2-C3-C4 170°; S2 on C3 equatorial; C8 on C7 axial	0.95
3	C1-S2-C3-C4 72°; S2 on C3 axial; C8 on C7 equatorial	1.45
4	C1-S2-C3-C4 53°; S2 on C3 equatorial; C8 on C7 axial	4.10
5	C1-S2-C3-C4 -56°; S2 on C3 equatorial; C8 on C7 axial	4.71

CS[C@H]1CCC[C@@H](C#N)N1

conformer	shape	ΔE (kcal/mol)
1	C1-S2-C3-C4 -60°; S2 on C3 equatorial; C8 on C7 equatorial	0.00
2	C1-S2-C3-C4 173°; S2 on C3 equatorial; C8 on C7 equatorial	0.33
3	C1-S2-C3-C4 170°; S2 on C3 equatorial; C8 on C7 equatorial	1.70
4	C1-S2-C3-C4 82°; S2 on C3 equatorial; C8 on C7 equatorial	1.75
5	C1-S2-C3-C4 -59°; S2 on C3 equatorial; C8 on C7 equatorial	3.77

CP(C)C[C@H](Br)c1ccccc1

conformer	shape	ΔE (kcal/mol)
1	C1-P2-C4-C5 -90°; P2-C4-C5-Br6 -172°; C4-C5-C7-C8 -111°	0.00
2	C1-P2-C4-C5 172°; P2-C4-C5-Br6 -177°; C4-C5-C7-C8 -123°	1.31
3	C1-P2-C4-C5 39°; P2-C4-C5-Br6 -169°; C4-C5-C7-C8 50°	1.64
4	C1-P2-C4-C5 -158°; P2-C4-C5-Br6 -66°; C4-C5-C7-C8 -121°	1.76
5	C1-P2-C4-C5 -60°; P2-C4-C5-Br6 -57°; C4-C5-C7-C8 61°	2.17